## Calculated geometry and vibrations (gas phase, Å, at the energy minimum)

### C#CCCCC, C6H10

16
C#CCCCC C6H10
C -0.4696 -3.0268 0.4087
C 0.0740 -2.1710 -0.2436
C 0.7090 -1.1115 -1.0267
C 0.0495 0.2532 -0.8153
C 0.1766 0.7623 0.6123
C -0.4962 2.1137 0.8021
H -0.9444 -3.7857 0.9787
H 1.7644 -1.0539 -0.7527
H 0.6713 -1.3850 -2.0817
H 0.5110 0.9685 -1.4999
H -1.0058 0.1860 -1.0879
H -0.2605 0.0294 1.2925
H 1.2358 0.8358 0.8720
H -0.0675 2.8610 0.1336
H -1.5627 2.0489 0.5850
H -0.3849 2.4749 1.8231

Vibrational wavenumbers, cm⁻¹: 82, 101, 200, 246, 256, 337, 382, 560, 641, 649, 748, 831, 836, 935, 948, 1035, 1083, 1130, 1138, 1246, 1272, 1333, 1338, 1366, 1409, 1418, 1484, 1492, 1503, 1508, 1517, 2174, 3027, 3034, 3036, 3042, 3066, 3082, 3089, 3109, 3116, 3465
Zero-point energy: 372 kJ/mol
Entropy at 298.15 K (vibrations below 60 cm^-1 counted as 60): 351.6 J/(mol K)
Rotational constants (GHz): 7.452, 1.786, 1.547

### C#CCCCCCC#N, C8H11N

20
C#CCCCCCC#N C8H11N
C -1.2438 -1.0041 3.2697
C -0.3467 -1.3008 2.5211
C 0.7447 -1.6252 1.6032
C 1.1342 -0.4398 0.7168
C 0.0139 -0.0133 -0.2188
C 0.3926 1.1998 -1.0539
C -0.7119 1.6160 -2.0279
C -0.9785 0.5755 -3.0225
N -1.1646 -0.2651 -3.7942
H -2.0332 -0.7555 3.9343
H 0.4441 -2.4675 0.9771
H 1.6069 -1.9536 2.1843
H 1.4250 0.3989 1.3528
H 2.0126 -0.7191 0.1312
H -0.2431 -0.8460 -0.8791
H -0.8805 0.2131 0.3671
H 1.3062 0.9972 -1.6160
H 0.6010 2.0476 -0.3991
H -0.4403 2.5281 -2.5577
H -1.6386 1.8139 -1.4884

Vibrational wavenumbers, cm⁻¹: 32, 64, 82, 135, 176, 193, 226, 334, 354, 371, 374, 552, 575, 644, 652, 746, 803, 846, 866, 901, 945, 1010, 1059, 1091, 1099, 1120, 1175, 1217, 1271, 1294, 1325, 1343, 1366, 1371, 1385, 1422, 1482, 1485, 1493, 1495, 1514, 2174, 2296, 3025, 3035, 3044, 3044, 3060, 3064, 3082, 3090, 3097, 3111, 3464
Zero-point energy: 445 kJ/mol
Entropy at 298.15 K (vibrations below 60 cm^-1 counted as 60): 419.5 J/(mol K)
Rotational constants (GHz): 3.121, 0.635, 0.624

### C#CCCCCCC(C)=O, C9H14O

24
C#CCCCCCC(C)=O C9H14O
C 0.1558 -2.8835 -3.0731
C 0.4120 -1.7053 -3.0506
C 0.7373 -0.2804 -2.9944
C 1.3362 0.1359 -1.6488
C 0.3702 -0.0462 -0.4891
C 0.9850 0.3588 0.8436
C 0.0195 0.2000 2.0056
C -1.0958 1.2253 2.0228
C -2.2227 0.9633 2.9893
O -1.0820 2.2048 1.3102
H -0.0740 -3.9192 -3.1062
H -0.1699 0.2970 -3.1831
H 1.4339 -0.0480 -3.8006
H 2.2447 -0.4425 -1.4677
H 1.6309 1.1853 -1.7138
H 0.0559 -1.0924 -0.4432
H -0.5258 0.5517 -0.6711
H 1.3103 1.3991 0.7942
H 1.8721 -0.2499 1.0313
H 0.5379 0.2980 2.9648
H -0.4281 -0.7980 2.0148
H -2.8613 1.8378 3.0646
H -1.8333 0.6923 3.9703
H -2.8088 0.1161 2.6303

Vibrational wavenumbers, cm⁻¹: 31, 44, 62, 86, 114, 144, 183, 203, 261, 307, 340, 366, 456, 469, 555, 605, 640, 649, 732, 776, 800, 846, 875, 923, 961, 989, 1020, 1064, 1091, 1110, 1125, 1170, 1207, 1215, 1268, 1300, 1322, 1342, 1366, 1381, 1388, 1407, 1419, 1457, 1475, 1484, 1486, 1488, 1492, 1510, 1775, 2172, 3021, 3026, 3034, 3041, 3042, 3043, 3060, 3065, 3081, 3088, 3097, 3113, 3162, 3463
Zero-point energy: 546 kJ/mol
Entropy at 298.15 K (vibrations below 60 cm^-1 counted as 60): 458.0 J/(mol K)
Rotational constants (GHz): 2.595, 0.499, 0.477

### C#CCCCCCC=C, C9H14

23
C#CCCCCCC=C C9H14
C 2.5056 0.9904 -3.3802
C 1.3149 0.8590 -3.2429
C -0.1270 0.7152 -3.0459
C -0.5501 0.9521 -1.5942
C 0.0294 -0.0703 -0.6292
C -0.4027 0.1741 0.8088
C 0.1505 -0.8728 1.7733
C -0.2601 -0.6183 3.1888
C -1.0073 -1.4451 3.9187
H 3.5528 1.1011 -3.5113
H -0.4281 -0.2875 -3.3559
H -0.6418 1.4170 -3.7031
H -1.6407 0.9210 -1.5442
H -0.2454 1.9567 -1.2936
H 1.1201 -0.0530 -0.6929
H -0.2844 -1.0728 -0.9360
H -1.4940 0.1765 0.8720
H -0.0719 1.1680 1.1239
H -0.1873 -1.8662 1.4696
H 1.2421 -0.8713 1.7015
H 0.0685 0.3199 3.6251
H -1.2909 -1.2053 4.9331
H -1.3524 -2.3883 3.5147

Vibrational wavenumbers, cm⁻¹: 40, 48, 86, 106, 133, 153, 203, 269, 324, 340, 413, 447, 556, 641, 648, 655, 740, 778, 859, 865, 933, 938, 951, 1019, 1021, 1047, 1069, 1085, 1102, 1144, 1214, 1226, 1273, 1289, 1319, 1328, 1337, 1340, 1367, 1389, 1415, 1459, 1484, 1488, 1491, 1499, 1514, 1694, 2173, 3014, 3017, 3025, 3035, 3041, 3049, 3062, 3076, 3084, 3091, 3137, 3145, 3235, 3464
Zero-point energy: 535 kJ/mol
Entropy at 298.15 K (vibrations below 60 cm^-1 counted as 60): 433.2 J/(mol K)
Rotational constants (GHz): 4.823, 0.500, 0.472

### C#CCCCCCF, C7H11F

19
C#CCCCCCF C7H11F
C 1.1974 0.2548 3.2845
C 0.7911 0.9687 2.4020
C 0.2747 1.8078 1.3215
C -0.6267 1.0344 0.3565
C 0.1128 -0.0628 -0.3922
C -0.7986 -0.8310 -1.3379
C -0.0662 -1.8818 -2.1330
F 0.8928 -1.2794 -2.9423
H 1.5602 -0.3639 4.0666
H -0.2754 2.6421 1.7576
H 1.1156 2.2352 0.7718
H -1.0519 1.7412 -0.3594
H -1.4606 0.6044 0.9156
H 0.9336 0.3758 -0.9633
H 0.5610 -0.7542 0.3255
H -1.2883 -0.1445 -2.0323
H -1.5896 -1.3310 -0.7720
H 0.4575 -2.5822 -1.4814
H -0.7394 -2.4336 -2.7878

Vibrational wavenumbers, cm⁻¹: 41, 71, 99, 145, 193, 206, 313, 337, 360, 504, 555, 642, 649, 745, 807, 858, 891, 926, 976, 1033, 1086, 1102, 1118, 1139, 1195, 1238, 1284, 1297, 1327, 1341, 1368, 1388, 1422, 1429, 1480, 1484, 1493, 1513, 1522, 2174, 3027, 3030, 3040, 3043, 3052, 3065, 3076, 3088, 3096, 3110, 3465
Zero-point energy: 430 kJ/mol
Entropy at 298.15 K (vibrations below 60 cm^-1 counted as 60): 400.7 J/(mol K)
Rotational constants (GHz): 4.137, 0.773, 0.727

### C#CCCCCF, C6H9F

16
C#CCCCCF C6H9F
C 1.7894 2.0235 1.4870
C 1.4771 1.5548 0.4209
C 1.0612 0.9707 -0.8536
C -0.2940 0.2664 -0.7594
C -0.2705 -0.9127 0.2007
C -1.6062 -1.6015 0.3052
F -1.9762 -2.1100 -0.9371
H 2.0756 2.4426 2.4192
H 1.0187 1.7585 -1.6060
H 1.8217 0.2598 -1.1820
H -0.5802 -0.0785 -1.7526
H -1.0485 0.9866 -0.4357
H 0.0159 -0.5726 1.1986
H 0.4792 -1.6402 -0.1188
H -1.5739 -2.4397 0.9999
H -2.3892 -0.9079 0.6136

Vibrational wavenumbers, cm⁻¹: 49, 87, 143, 198, 253, 314, 342, 489, 570, 643, 652, 758, 831, 873, 943, 955, 1046, 1092, 1112, 1132, 1213, 1244, 1287, 1327, 1349, 1368, 1419, 1428, 1482, 1485, 1504, 1523, 2173, 3034, 3044, 3047, 3053, 3080, 3090, 3105, 3111, 3463
Zero-point energy: 355 kJ/mol
Entropy at 298.15 K (vibrations below 60 cm^-1 counted as 60): 370.1 J/(mol K)
Rotational constants (GHz): 7.104, 1.110, 1.005